**Bonds broken and formed (computed, gas phase, 298.15 K, bond dissociation enthalpies in kcal/mol, ±0.7 kcal/mol)**

COC(=O)CC(=O)CC(O)c1ccccc1 + bromine (BrBr) -> bromobenzene (Brc1ccccc1) + COC(=O)CC(=O)CC(O)Br
Broken: C-C in COC(=O)CC(=O)CC(O)c1ccccc1 98.9, Br-Br in bromine (BrBr) 46.0
Formed: C-Br in bromobenzene (Brc1ccccc1) 82.1, C-Br in COC(=O)CC(=O)CC(O)Br 69.9
ΔH = 144.9 - 152.0 = -7.1 kcal/mol